**Effects of one substituent, calculated (isolated molecules, 298.15 K, ±0.4 kcal/mol)**

Bond dissociation enthalpy

| substituent | molecule | product | bond dissociation enthalpy (kcal/mol) |
| --- | --- | --- | --- |
| 4-methoxyphenyl | COc1ccc([SiH2]CC=O)cc1 | COc1ccc([SiH]CC=O)cc1 + [H] | 90.7 |
| propynyl | CC#C[SiH2]CC=O | CC#C[SiH]CC=O + [H] | 91.2 |
| H | O=CC[SiH3] | O=CC[SiH2] + [H] | 92.0 |
| aminomethyl | NC[SiH2]CC=O | NC[SiH]CC=O + [H] | 92.7 |
| allyl | C=CC[SiH2]CC=O | C=CC[SiH]CC=O + [H] | 92.9 |
| hydroxy | O=CC[SiH2]O | O=CC[SiH]O + [H] | 93.7 |

| substituent | molecule | product | bond dissociation enthalpy (kcal/mol) |
| --- | --- | --- | --- |
| amino | NCNC(=O)NCC=O | NCNC(=O)N[CH]C=O + [H] | 77.6 |
| tert-butyl | CC(C)(C)CNC(=O)NCC=O | CC(C)(C)CNC(=O)N[CH]C=O + [H] | 77.9 |
| isopropyl | CC(C)CNC(=O)NCC=O | CC(C)CNC(=O)N[CH]C=O + [H] | 77.9 |
| dimethylamino | CN(C)CNC(=O)NCC=O | CN(C)CNC(=O)N[CH]C=O + [H] | 77.9 |
| ethyl | CCCNC(=O)NCC=O | CCCNC(=O)N[CH]C=O + [H] | 78.1 |
| methyl | CCNC(=O)NCC=O | CCNC(=O)N[CH]C=O + [H] | 78.1 |
| H | CNC(=O)NCC=O | CNC(=O)N[CH]C=O + [H] | 78.2 |
| acetyl | CC(=O)CNC(=O)NCC=O | CC(=O)CNC(=O)N[CH]C=O + [H] | 78.3 |
| formyl | O=CCNC(=O)NCC=O | O=C[CH]NC(=O)NCC=O + [H] | 78.5 |
| ethynyl | C#CCNC(=O)NCC=O | C#CCNC(=O)N[CH]C=O + [H] | 78.6 |
| carbamoyl | NC(=O)CNC(=O)NCC=O | NC(=O)CNC(=O)N[CH]C=O + [H] | 78.8 |
| acetoxy | CC(=O)OCNC(=O)NCC=O | CC(=O)OCNC(=O)N[CH]C=O + [H] | 79.0 |
| mercapto | O=CCNC(=O)NCS | O=C[CH]NC(=O)NCS + [H] | 79.1 |
| hydroxy | O=CCNC(=O)NCO | O=C[CH]NC(=O)NCO + [H] | 79.3 |
| fluoro | O=CCNC(=O)NCF | O=C[CH]NC(=O)NCF + [H] | 79.5 |
| bromo | O=CCNC(=O)NCBr | O=C[CH]NC(=O)NCBr + [H] | 79.7 |
| hydroxymethyl | O=CCNC(=O)NCCO | O=C[CH]NC(=O)NCCO + [H] | 79.7 |
| cyano | N#CCNC(=O)NCC=O | N#CCNC(=O)N[CH]C=O + [H] | 79.9 |
| methylsulfonyl | CS(=O)(=O)CNC(=O)NCC=O | CS(=O)(=O)CNC(=O)N[CH]C=O + [H] | 79.9 |
| nitro | O=CCNC(=O)NC[N+](=O)[O-] | O=C[CH]NC(=O)NC[N+](=O)[O-] + [H] | 80.3 |

Proton affinity

| substituent | molecule | product | proton affinity (kcal/mol) |
| --- | --- | --- | --- |
| cyano | C=CCC(O)C#N | C=CCC([OH2+])C#N | 176.7 |
| bromo | C=CCC(O)Br | C=CCC([OH2+])Br | 182.0 |
| mercapto | C=CCC(O)S | C=CCC([OH2+])S | 189.8 |
| H | C=CCCO | C=CCC[OH2+] | 191.4 |
| fluoromethyl | C=CCC(O)CF | C=CCC([OH2+])CF | 191.6 |
| acetyl | C=CCC(O)C(C)=O | C=CCC([OH2+])C(C)=O | 197.4 |
| trimethylsilyl | C=CCC(O)[Si](C)(C)C | C=CCC([OH2+])[Si](C)(C)C | 200.9 |